Bond dissociation enthalpy by substituent (calculated, gas phase, 298.15 K, ±2 kJ/mol)

substituent: molecule | product | bond dissociation enthalpy (kJ/mol)
4-fluorophenyl: CC(=O)C(N)(O)Cc1ccc(F)cc1 | CC(=O)[C](O)Cc1ccc(F)cc1 + [NH2] | 306
cyanomethyl: CC(=O)C(N)(O)CCC#N | CC(=O)[C](O)CCC#N + [NH2] | 304
4-pyridyl: CC(=O)C(N)(O)Cc1ccncc1 | CC(=O)[C](O)Cc1ccncc1 + [NH2] | 307
4-cyanophenyl: CC(=O)C(N)(O)Cc1ccc(C#N)cc1 | CC(=O)[C](O)Cc1ccc(C#N)cc1 + [NH2] | 307
4-methoxyphenyl: COc1ccc(CC(N)(O)C(C)=O)cc1 | COc1ccc(C[C](O)C(C)=O)cc1 + [NH2] | 305
H: CC(=O)C(C)(N)O | C[C](O)C(C)=O + [NH2] | 301

methylthio: CSc1cccc(CCOC(C)=O)c1 | CSc1c[c]ccc1 + [CH2]COC(C)=O | 436
amino: CC(=O)OCCc1cccc(N)c1 | [CH2]COC(C)=O + Nc1c[c]ccc1 | 436
phenyl: CC(=O)OCCc1cccc(-c2ccccc2)c1 | [CH2]COC(C)=O + [c]1cccc(-c2ccccc2)c1 | 436
carboxy: CC(=O)OCCc1cccc(C(=O)O)c1 | [CH2]COC(C)=O + O=C(O)c1c[c]ccc1 | 439
fluoro: CC(=O)OCCc1cccc(F)c1 | [CH2]COC(C)=O + Fc1c[c]ccc1 | 437
cyclopropyl: CC(=O)OCCc1cccc(C2CC2)c1 | [CH2]COC(C)=O + [c]1cccc(C2CC2)c1 | 435
hydroxymethyl: CC(=O)OCCc1cccc(CO)c1 | [CH2]COC(C)=O + OCc1c[c]ccc1 | 435
mercapto: CC(=O)OCCc1cccc(S)c1 | [CH2]COC(C)=O + Sc1c[c]ccc1 | 436
dimethylamino: CC(=O)OCCc1cccc(N(C)C)c1 | [CH2]COC(C)=O + CN(C)c1c[c]ccc1 | 435
methyl: CC(=O)OCCc1cccc(C)c1 | [CH2]COC(C)=O + Cc1c[c]ccc1 | 435
cyano: CC(=O)OCCc1cccc(C#N)c1 | [CH2]COC(C)=O + N#Cc1c[c]ccc1 | 439
bromo: CC(=O)OCCc1cccc(Br)c1 | [CH2]COC(C)=O + Brc1c[c]ccc1 | 436
methylsulfonyl: CC(=O)OCCc1cccc(S(C)(=O)=O)c1 | [CH2]COC(C)=O + CS(=O)(=O)c1c[c]ccc1 | 444
isopropyl: CC(=O)OCCc1cccc(C(C)C)c1 | [CH2]COC(C)=O + CC(C)c1c[c]ccc1 | 436
formyl: CC(=O)OCCc1cccc(C=O)c1 | [CH2]COC(C)=O + O=Cc1c[c]ccc1 | 437
aminomethyl: CC(=O)OCCc1cccc(CN)c1 | [CH2]COC(C)=O + NCc1c[c]ccc1 | 438
trifluoromethyl: CC(=O)OCCc1cccc(C(F)(F)F)c1 | [CH2]COC(C)=O + FC(F)(F)c1c[c]ccc1 | 439
H: CC(=O)OCCc1ccccc1 | [CH2]COC(C)=O + [c]1ccccc1 | 435
acetyl: CC(=O)OCCc1cccc(C(C)=O)c1 | [CH2]COC(C)=O + CC(=O)c1c[c]ccc1 | 438
methoxy: COc1cccc(CCOC(C)=O)c1 | COc1c[c]ccc1 + [CH2]COC(C)=O | 434
tert-butyl: CC(=O)OCCc1cccc(C(C)(C)C)c1 | [CH2]COC(C)=O + CC(C)(C)c1c[c]ccc1 | 436
ethyl: CCc1cccc(CCOC(C)=O)c1 | CCc1c[c]ccc1 + [CH2]COC(C)=O | 435
vinyl: C=Cc1cccc(CCOC(C)=O)c1 | C=Cc1c[c]ccc1 + [CH2]COC(C)=O | 436
acetoxy: CC(=O)OCCc1cccc(OC(C)=O)c1 | [CH2]COC(C)=O + CC(=O)Oc1c[c]ccc1 | 438
carbamoyl: CC(=O)OCCc1cccc(C(N)=O)c1 | [CH2]COC(C)=O + NC(=O)c1c[c]ccc1 | 445
hydroxy: CC(=O)OCCc1cccc(O)c1 | [CH2]COC(C)=O + Oc1c[c]ccc1 | 437
methoxycarbonyl: COC(=O)c1cccc(CCOC(C)=O)c1 | COC(=O)c1c[c]ccc1 + [CH2]COC(C)=O | 437
nitro: CC(=O)OCCc1cccc([N+](=O)[O-])c1 | [CH2]COC(C)=O + O=[N+]([O-])c1c[c]ccc1 | 440
ethynyl: C#Cc1cccc(CCOC(C)=O)c1 | C#Cc1c[c]ccc1 + [CH2]COC(C)=O | 437
acetamido: CC(=O)Nc1cccc(CCOC(C)=O)c1 | CC(=O)Nc1c[c]ccc1 + [CH2]COC(C)=O | 441
chloro: CC(=O)OCCc1cccc(Cl)c1 | [CH2]COC(C)=O + Clc1c[c]ccc1 | 437

isopropyl: CC(C)c1cc2cccc(C#N)c2[nH]1 | CC(C)C1=Cc2cccc(C#N)c2[N]1 + [H] | 397
acetoxy: CC(=O)Oc1cc2cccc(C#N)c2[nH]1 | CC(=O)OC1=Cc2cccc(C#N)c2[N]1 + [H] | 387
carboxy: N#Cc1cccc2cc(C(=O)O)[nH]c12 | N#Cc1cccc2c1[N]C(C(=O)O)=C2 + [H] | 419
benzyl: N#Cc1cccc2cc(Cc3ccccc3)[nH]c12 | N#Cc1cccc2c1[N]C(Cc1ccccc1)=C2 + [H] | 397
ethynyl: C#Cc1cc2cccc(C#N)c2[nH]1 | C#CC1=Cc2cccc(C#N)c2[N]1 + [H] | 406
chloro: N#Cc1cccc2cc(Cl)[nH]c12 | N#Cc1cccc2c1[N]C(Cl)=C2 + [H] | 391
methylsulfonyl: CS(=O)(=O)c1cc2cccc(C#N)c2[nH]1 | CS(=O)(=O)C1=Cc2cccc(C#N)c2[N]1 + [H] | 405
trifluoromethyl: N#Cc1cccc2cc(C(F)(F)F)[nH]c12 | N#Cc1cccc2c1[N]C(C(F)(F)F)=C2 + [H] | 404
fluoro: N#Cc1cccc2cc(F)[nH]c12 | N#Cc1cccc2c1[N]C(F)=C2 + [H] | 378
acetyl: CC(=O)c1cc2cccc(C#N)c2[nH]1 | CC(=O)C1=Cc2cccc(C#N)c2[N]1 + [H] | 409
tert-butyl: CC(C)(C)c1cc2cccc(C#N)c2[nH]1 | CC(C)(C)C1=Cc2cccc(C#N)c2[N]1 + [H] | 396
methylthio: CSc1cc2cccc(C#N)c2[nH]1 | CSC1=Cc2cccc(C#N)c2[N]1 + [H] | 390
amino: N#Cc1cccc2cc(N)[nH]c12 | N#Cc1cccc2c1[N]C(N)=C2 + [H] | 358
methyl: Cc1cc2cccc(C#N)c2[nH]1 | CC1=Cc2cccc(C#N)c2[N]1 + [H] | 397
nitro: N#Cc1cccc2cc([N+](=O)[O-])[nH]c12 | N#Cc1cccc2c1[N]C([N+](=O)[O-])=C2 + [H] | 413
mercapto: N#Cc1cccc2cc(S)[nH]c12 | N#Cc1cccc2c1[N]C(S)=C2 + [H] | 385
dimethylamino: CN(C)c1cc2cccc(C#N)c2[nH]1 | CN(C)C1=Cc2cccc(C#N)c2[N]1 + [H] | 349
methoxy: COc1cc2cccc(C#N)c2[nH]1 | COC1=Cc2cccc(C#N)c2[N]1 + [H] | 363
bromo: N#Cc1cccc2cc(Br)[nH]c12 | N#Cc1cccc2c1[N]C(Br)=C2 + [H] | 393
H: N#Cc1cccc2cc[nH]c12 | N#Cc1cccc2c1[N]C=C2 + [H] | 403
methoxycarbonyl: COC(=O)c1cc2cccc(C#N)c2[nH]1 | COC(=O)C1=Cc2cccc(C#N)c2[N]1 + [H] | 418
cyclopropyl: N#Cc1cccc2cc(C3CC3)[nH]c12 | N#Cc1cccc2c1[N]C(C1CC1)=C2 + [H] | 386
ethyl: CCc1cc2cccc(C#N)c2[nH]1 | CCC1=Cc2cccc(C#N)c2[N]1 + [H] | 397
hydroxy: N#Cc1cccc2cc(O)[nH]c12 | N#Cc1cccc2c1[N]C(O)=C2 + [H] | 361
hydroxymethyl: N#Cc1cccc2cc(CO)[nH]c12 | N#Cc1cccc2c1[N]C(CO)=C2 + [H] | 393
acetamido: CC(=O)Nc1cc2cccc(C#N)c2[nH]1 | CC(=O)NC1=Cc2cccc(C#N)c2[N]1 + [H] | 377
aminomethyl: N#Cc1cccc2cc(CN)[nH]c12 | N#Cc1cccc2c1[N]C(CN)=C2 + [H] | 402
cyano: N#Cc1cc2cccc(C#N)c2[nH]1 | N#CC1=Cc2cccc(C#N)c2[N]1 + [H] | 408
formyl: N#Cc1cccc2cc(C=O)[nH]c12 | N#Cc1cccc2c1[N]C(C=O)=C2 + [H] | 412
carbamoyl: N#Cc1cccc2cc(C(N)=O)[nH]c12 | N#Cc1cccc2c1[N]C(C(N)=O)=C2 + [H] | 395
phenyl: N#Cc1cccc2cc(-c3ccccc3)[nH]c12 | N#Cc1cccc2c1[N]C(c1ccccc1)=C2 + [H] | 393
vinyl: C=Cc1cc2cccc(C#N)c2[nH]1 | C=CC1=Cc2cccc(C#N)c2[N]1 + [H] | 398